**Calculated geometry and vibrations (isolated molecules, Å, at the energy minimum)**

C[C@H]1C[C@](Oc2cc(N)nnn2)(S(C)(=O)=O)[C@H]2c3ncnnc3[C@H]12, C13H15N7O3S

Frequencies (harmonic, cm-1): 26, 35, 56, 60, 76, 81, 109, 119, 165, 175, 189, 191, 194, 234, 248, 249, 267, 292, 308, 332, 343, 348, 357, 374, 410, 434, 450, 467, 484, 496, 517, 535, 557, 572, 602, 613, 678, 687, 727, 741, 748, 784, 793, 810, 860, 864, 883, 883, 900, 933, 954, 957, 971, 978, 992, 1015, 1026, 1042, 1059, 1068, 1090, 1094, 1099, 1112, 1168, 1175, 1185, 1202, 1212, 1219, 1245, 1256, 1262, 1275, 1299, 1320, 1341, 1353, 1354, 1367, 1386, 1400, 1416, 1420, 1429, 1457, 1464, 1466, 1476, 1507, 1511, 1578, 1600, 1619, 1645, 1661, 3014, 3032, 3038, 3056, 3061, 3084, 3116, 3124, 3140, 3166, 3181, 3212, 3226, 3603, 3734
Zero-point energy: 184.1 kcal/mol
Entropy at 298.15 K (vibrations below 60 cm^-1 counted as 60): 628.5 J/(mol K)
Rotational constants (GHz): 0.338, 0.174, 0.144

39
C13H15N7O3S
H -0.0021 5.7559 -2.1067
N -0.7012 2.1699 -2.8304
C 0.4317 -0.0435 0.6991
H -0.1625 3.3663 0.7452
C 1.3582 -1.5436 -1.1678
O -0.6773 0.7913 0.3828
N -0.5073 3.4513 -2.6222
C -0.3272 3.9114 -1.3689
O 2.1374 -0.3207 2.6730
H 0.2124 5.6279 -0.4064
H -0.7171 -1.1438 -1.2085
H -0.5484 -0.6061 3.4382
N -2.1057 -2.7719 1.8368
C -0.3377 3.0507 -0.2716
H -1.0824 1.0445 2.9819
H 0.0917 0.8153 4.3143
C -0.0556 -1.8646 -0.7132
C -0.9954 -2.9931 -0.2840
N -0.7379 1.2981 -1.8411
N -1.6185 -4.0579 -0.6976
O 1.4078 1.9807 2.0778
H -3.5457 -4.2788 1.9476
H 0.8313 -2.0293 1.2308
N -2.5613 -4.5035 0.1906
C -0.0055 -1.4854 0.7790
C -0.2625 0.4399 3.3569
N -0.1653 5.2504 -1.2543
H 2.0568 -2.2836 -0.7730
C 1.5551 -1.3783 -2.6629
H 1.4071 -2.3271 -3.1763
C -1.2208 -2.3798 0.9716
C -2.7631 -3.8646 1.3288
S 1.1079 0.5869 2.2557
C -0.5578 1.7379 -0.5932
H 0.8435 -0.6548 -3.0610
H 1.5586 0.6609 -1.0510
H 2.5283 -0.1914 0.1394
H 2.5627 -1.0282 -2.8858
C 1.5676 -0.1895 -0.3737

C[C@H]1C[C@](Oc2cc(N)nnn2)(S(C)(=O)=O)[C@H]2c3ncnnc3[C@@H]12, C13H15N7O3S

Frequencies (harmonic, cm-1): 25, 31, 52, 68, 77, 96, 120, 142, 151, 172, 200, 219, 237, 238, 252, 257, 276, 280, 308, 317, 333, 350, 368, 377, 400, 435, 451, 479, 498, 503, 520, 565, 574, 593, 625, 646, 662, 686, 711, 751, 784, 792, 805, 821, 832, 856, 867, 890, 910, 934, 953, 960, 967, 976, 978, 987, 998, 1022, 1066, 1069, 1085, 1113, 1117, 1147, 1160, 1165, 1178, 1186, 1198, 1206, 1223, 1234, 1255, 1269, 1278, 1300, 1333, 1350, 1357, 1366, 1385, 1394, 1408, 1423, 1424, 1444, 1460, 1469, 1494, 1504, 1507, 1589, 1594, 1622, 1634, 1665, 3038, 3043, 3065, 3087, 3117, 3118, 3121, 3131, 3160, 3168, 3201, 3207, 3218, 3604, 3733
Zero-point energy: 184.5 kcal/mol
Entropy at 298.15 K (vibrations below 60 cm^-1 counted as 60): 619.4 J/(mol K)
Rotational constants (GHz): 0.303, 0.232, 0.152

39
C13H15N7O3S
H 1.2202 2.7804 -3.5929
S 2.2584 -1.2844 -0.9126
N -0.2347 -1.6156 1.5574
C 0.2952 0.1236 3.0992
O 0.9709 0.2378 0.8793
C -0.3935 -0.6185 4.0434
H -3.9908 1.6304 1.0076
N -0.5110 -0.2544 5.3447
O 1.9528 -1.7830 -2.2250
H 2.9977 -3.2918 -0.1449
C 0.5756 0.9299 -2.6925
H 2.4150 -2.2937 1.2163
H -0.9289 -0.5861 -3.2543
N -0.8799 -2.2672 2.5148
N -2.3534 0.4371 0.5318
C 0.8945 -0.1240 -0.4971
H 1.2358 -3.1327 0.1580
H 1.2718 0.3145 -3.2607
C -1.6406 0.1842 -0.5362
H 0.6111 1.9536 -0.7805
N -2.7718 1.6723 -2.0274
N -0.9749 -1.8007 3.7268
N -3.5530 1.9434 -0.9508
C 1.1584 1.1608 -1.2974
C 0.3238 -0.4457 1.8438
H 0.7676 1.0717 3.3057
C 0.2989 2.2168 -3.4504
C 2.2002 -2.6411 0.2110
H -0.5824 -1.7100 -0.9736
O 3.4871 -0.5847 -0.6781
H 2.2129 1.4266 -1.2994
C -0.6688 0.0725 -2.4297
C -0.4551 -0.6349 -1.0187
H -0.3430 0.6995 5.6017
C -1.8391 0.7866 -1.7759
H -0.1221 2.0057 -4.4328
C -3.3170 1.3448 0.2124
H -0.4099 2.8468 -2.9125
H -1.1783 -0.7707 5.8896

C[C@H]1C[C@](Oc2cc(N)nnn2)(S(C)(=O)=O)[C@@H]2c3ncnnc3[C@H]12, C13H15N7O3S

Frequencies (harmonic, cm-1): 24, 45, 50, 58, 95, 110, 122, 128, 158, 174, 186, 210, 222, 231, 246, 251, 293, 304, 309, 327, 354, 361, 364, 371, 403, 419, 442, 452, 499, 500, 523, 557, 573, 592, 628, 653, 688, 706, 746, 763, 776, 784, 798, 812, 841, 856, 866, 868, 907, 940, 954, 963, 970, 984, 988, 1000, 1012, 1019, 1044, 1057, 1075, 1116, 1119, 1126, 1158, 1163, 1175, 1183, 1194, 1202, 1226, 1237, 1260, 1266, 1275, 1301, 1307, 1351, 1355, 1371, 1377, 1390, 1411, 1418, 1425, 1455, 1472, 1483, 1487, 1506, 1509, 1588, 1598, 1622, 1637, 1666, 3042, 3061, 3061, 3087, 3108, 3115, 3134, 3142, 3148, 3161, 3207, 3213, 3218, 3601, 3729
Zero-point energy: 184.6 kcal/mol
Entropy at 298.15 K (vibrations below 60 cm^-1 counted as 60): 618.7 J/(mol K)
Rotational constants (GHz): 0.425, 0.163, 0.149

39
C13H15N7O3S
H -3.2444 2.0933 -0.0248
C -2.2745 2.2327 -0.5012
H -2.1397 1.4363 -1.2297
N 0.5236 -1.7857 -1.3927
H 1.9330 -2.2853 0.3530
N 1.8122 3.8197 1.3987
H 2.6262 -1.0771 1.5045
C 3.3789 2.3376 2.2739
H -1.7436 -4.3634 -4.3167
C 0.8647 0.8322 0.0167
C -1.3257 -2.9497 -2.9516
N 2.9334 1.1952 1.6837
O -1.1276 -0.5666 -0.3326
C -0.2354 -0.0282 0.6436
H -2.8000 -1.7654 -1.8709
H 0.2360 2.7432 -1.0964
H -2.2924 3.1841 -1.0324
H 2.1360 -2.6889 2.0902
O -0.6076 -2.4520 1.5940
H -1.2991 3.1074 1.1843
N -0.0108 -3.2560 -3.0800
C 1.9323 -1.9015 1.3658
C 1.8770 1.4698 0.9623
N 2.8955 3.5726 2.1770
H 4.2468 2.2433 2.9102
O 0.4149 -0.7463 3.0925
C -1.7639 -2.0300 -2.0158
H -0.6101 1.1883 2.3640
C -1.1626 2.2368 0.5411
S 0.3100 -1.3704 1.8037
C -0.7597 -1.4759 -1.2475
C 0.2295 2.2976 -0.1041
N -2.1467 -3.5859 -3.8245
H -2.0784 0.5464 1.6341
C 1.3415 2.7441 0.8195
C -1.1011 0.9730 1.4175
H 1.2922 0.3854 -0.8750
N 0.8673 -2.6802 -2.3117
H -3.1274 -3.6305 -3.6227

C1CNCS[C@H](CO[C@H]2C[C@@H]3CN[C@H]3CN2)C1, C12H23N3OS

Frequencies (harmonic, cm-1): 24, 25, 34, 71, 88, 102, 176, 189, 214, 265, 279, 289, 294, 317, 338, 358, 371, 383, 440, 478, 520, 527, 559, 563, 615, 635, 664, 667, 692, 772, 805, 820, 861, 872, 881, 890, 904, 919, 936, 964, 978, 989, 994, 1000, 1025, 1056, 1066, 1089, 1101, 1123, 1129, 1140, 1153, 1168, 1175, 1178, 1194, 1204, 1209, 1246, 1252, 1263, 1271, 1275, 1288, 1295, 1303, 1314, 1331, 1335, 1340, 1350, 1362, 1371, 1384, 1401, 1404, 1407, 1412, 1428, 1443, 1480, 1487, 1488, 1494, 1498, 1501, 1504, 1510, 1511, 1515, 2985, 2995, 3010, 3023, 3030, 3040, 3041, 3044, 3050, 3052, 3060, 3063, 3070, 3071, 3073, 3089, 3091, 3115, 3126, 3132, 3454, 3562, 3593
Zero-point energy: 224.4 kcal/mol
Entropy at 298.15 K (vibrations below 60 cm^-1 counted as 60): 537.3 J/(mol K)
Rotational constants (GHz): 1.098, 0.179, 0.171

40
C12H23N3OS
H -5.8111 -0.3741 0.0446
H 4.5832 0.4465 0.7738
H -2.8538 0.6583 -2.1824
H 4.3849 -2.9849 -0.0689
C -4.2645 0.9581 -0.5749
H -0.3460 0.9302 -1.8190
H 2.6042 -1.3811 -0.5990
C 3.1723 -1.0951 0.2906
H 4.9925 -1.9261 1.2314
H 4.7582 -1.2324 -1.5998
N 5.0834 -0.9734 -0.6708
C -4.7985 -0.4554 -0.3583
H -3.0879 -1.4977 2.3558
H -3.3581 -1.8822 0.0312
H -4.2044 -0.1325 2.2071
H -1.7687 -0.7501 -0.6283
N 2.3994 1.5523 0.2217
H 3.9850 1.9862 -1.0641
S -1.9862 0.4310 1.4297
H -0.2887 1.8623 -0.3222
C -2.8613 1.0472 -1.1590
C -3.4491 -0.7202 1.6890
N -4.0250 -1.3182 0.5319
C -0.4028 0.8509 -0.7290
C 4.4457 -1.9598 0.2895
H -2.5840 2.1036 -1.2216
C 4.1097 0.0219 -0.1154
H 1.4526 -1.3868 1.6310
C -1.7796 0.3079 -0.3654
C 1.4772 0.5559 0.7259
C 3.3635 1.1282 -0.8098
C 2.1997 -0.6447 1.3541
H 0.8487 1.0536 1.4672
H 2.8812 0.7542 -1.7215
H -4.8820 -0.9772 -1.3130
H 1.9037 2.3852 -0.0593
O 0.6244 -0.0025 -0.2842
H -4.9615 1.4792 -1.2349
H 2.7243 -0.3124 2.2508
H -4.2804 1.4942 0.3754

C1CNCS[C@H](CO[C@H]2C[C@@H]3CN[C@@H]3CN2)C1, C12H23N3OS

Frequencies (harmonic, cm-1): 16, 41, 51, 75, 92, 141, 151, 169, 191, 225, 273, 280, 300, 326, 334, 359, 365, 409, 412, 440, 544, 553, 582, 634, 643, 678, 694, 721, 746, 797, 802, 810, 823, 859, 864, 902, 912, 926, 952, 964, 978, 991, 1005, 1020, 1030, 1037, 1066, 1079, 1090, 1109, 1125, 1135, 1147, 1154, 1163, 1187, 1193, 1210, 1220, 1226, 1248, 1250, 1277, 1283, 1288, 1289, 1317, 1336, 1340, 1350, 1354, 1355, 1368, 1375, 1383, 1394, 1398, 1402, 1410, 1417, 1426, 1474, 1475, 1476, 1484, 1495, 1499, 1506, 1512, 1522, 1533, 2984, 2995, 3017, 3017, 3020, 3032, 3037, 3043, 3049, 3050, 3055, 3065, 3073, 3082, 3083, 3088, 3089, 3097, 3113, 3118, 3523, 3528, 3562
Zero-point energy: 224.7 kcal/mol
Entropy at 298.15 K (vibrations below 60 cm^-1 counted as 60): 535.9 J/(mol K)
Rotational constants (GHz): 0.980, 0.209, 0.191

40
C12H23N3OS
H 4.1758 -0.9422 -2.6899
H -1.0866 2.6284 0.5001
H 0.1218 -1.1966 -1.6567
H 3.9654 -1.7519 0.0608
H 1.1886 1.4073 -0.1043
C 1.0910 0.6194 -2.1262
H 1.5523 -2.1527 -0.1298
H -3.2703 -0.6803 -0.2175
N -0.5734 1.0214 1.6856
H -0.1880 -0.9294 1.0927
C -4.2229 -0.3679 1.8042
H 1.5117 -1.4046 -2.7095
C 3.9077 0.7098 -1.5739
O -0.7529 0.9561 -0.6484
C -1.2722 1.5480 0.5210
H -2.2292 -1.9676 1.5845
S 2.6380 1.3599 -2.7164
H 0.4235 0.7520 -2.9809
C -2.7708 1.2975 0.5485
C 3.4541 -1.6222 -0.8965
H -4.7671 -1.3063 1.6661
C 1.9935 -1.2729 -0.6046
C -0.7716 -0.4157 1.8574
N -3.1423 -0.4602 2.8171
H 1.9476 -0.4865 0.1507
H -4.9282 0.4485 1.9598
H 0.4618 2.4935 -1.2951
C -3.1318 -0.1744 0.7337
C 0.5370 1.4484 -0.9802
H 4.7761 1.3185 -1.8261
H 3.4989 -2.5872 -1.4029
H -0.9043 1.5110 2.5078
C -2.2056 -0.8831 1.7484
H -3.2210 1.6911 -0.3635
N 4.2193 -0.6868 -1.7147
H -3.2956 -1.1443 3.5466
H 3.6409 0.9303 -0.5417
C 1.1530 -0.8801 -1.8207
H -0.3581 -0.7007 2.8262
H -3.1660 1.8726 1.3884

CP(C)C[P@](C)Oc1nc[nH]c1Cl, C7H13ClN2OP2

Frequencies (harmonic, cm-1): 19, 34, 49, 91, 118, 138, 156, 189, 203, 209, 212, 233, 239, 248, 278, 303, 333, 392, 449, 479, 520, 635, 644, 680, 694, 701, 720, 724, 740, 778, 804, 830, 839, 882, 896, 902, 936, 957, 969, 1088, 1097, 1154, 1173, 1220, 1313, 1318, 1323, 1328, 1361, 1408, 1461, 1463, 1469, 1471, 1476, 1485, 1486, 1512, 1644, 3010, 3021, 3026, 3036, 3073, 3109, 3111, 3123, 3124, 3138, 3141, 3271, 3674
Zero-point energy: 124.8 kcal/mol
Entropy at 298.15 K (vibrations below 60 cm^-1 counted as 60): 528.4 J/(mol K)
Rotational constants (GHz): 0.849, 0.330, 0.303

26
C7H13ClN2OP2
H -3.5599 -0.8746 -2.0840
C 0.5996 2.0315 2.6479
H -2.9041 0.7602 -1.8655
H 1.4535 -2.0694 -1.7127
H 2.1865 -1.0544 -2.9731
C -0.0692 0.4379 -1.6415
P 1.6624 0.2807 -1.0539
H -2.5181 -0.1773 -3.3237
H 0.1993 2.9841 2.9454
C 1.5302 0.0505 2.8124
H -0.4874 1.3459 -1.1991
N 0.6619 1.5780 1.4142
O 1.4485 -0.4545 0.4495
H -1.9304 0.3129 0.5450
C 1.2440 0.3466 1.5085
P -1.2278 -0.9881 -1.4228
H 1.1748 1.2446 4.5315
H 3.1499 -1.5380 -1.5738
H -2.6799 -1.2984 0.4751
Cl 2.2358 -1.3104 3.5393
C 2.1511 -1.2556 -1.9013
C -1.7565 -0.7403 0.3184
H -1.0023 -1.1305 0.9982
C -2.6903 -0.2387 -2.2498
H 0.0220 0.6139 -2.7198
N 1.1064 1.1434 3.5355